Calculated conformers (isolated molecules, atoms numbered as in the SMILES, hydrogens last, from a machine-learned potential, ±0.004 eV)

**C[P@](CC(=O)O)[C@@H](CCC(=O)O)c1nnn[nH]1**

| conformer | shape | ΔE (eV) |
| --- | --- | --- |
| 1 | C1-P2-C3-C4 -42°; P2-C3-C4-O5 -79°; C3-C4-O6-H23 -178°; C1-P2-C7-C8 -120°; P2-C7-C8-C9 -171°; hydrogen bond N17-H···O5 1.98 Å | 0.000 |
| 2 | C1-P2-C3-C4 -179°; P2-C3-C4-O5 -93°; C3-C4-O6-H23 -178°; C1-P2-C7-C8 -75°; P2-C7-C8-C9 -172° | 0.067 |
| 3 | C1-P2-C3-C4 -170°; P2-C3-C4-O5 89°; C3-C4-O6-H23 177°; C1-P2-C7-C8 -84°; P2-C7-C8-C9 66°; hydrogen bond N17-H···O5 1.98 Å | 0.077 |
| 4 | C1-P2-C3-C4 82°; P2-C3-C4-O5 -35°; C3-C4-O6-H23 178°; C1-P2-C7-C8 -64°; P2-C7-C8-C9 -172°; hydrogen bond N17-H···O11 2.05 Å | 0.121 |
| 5 | C1-P2-C3-C4 180°; P2-C3-C4-O5 26°; C3-C4-O6-H23 -178°; C1-P2-C7-C8 -88°; P2-C7-C8-C9 -50° | 0.173 |

**C[P@](CC(=O)O)[C@H]1C[C@H]2[C@@H]1C[C@H](N)N[C@H]2Br**

| conformer | shape | ΔE (eV) |
| --- | --- | --- |
| 1 | C1-P2-C3-C4 -174°; P2-C3-C4-O5 91°; C3-C4-O6-H22 177°; C1-P2-C7-C8 -66°; C11-C12-N13-H31 161° | 0.000 |
| 2 | C1-P2-C3-C4 77°; P2-C3-C4-O5 -81°; C3-C4-O6-H22 -177°; C1-P2-C7-C8 -180°; C11-C12-N13-H31 -65° | 0.016 |
| 3 | C1-P2-C3-C4 -164°; P2-C3-C4-O5 101°; C3-C4-O6-H22 178°; C1-P2-C7-C8 -173°; C11-C12-N13-H31 178°; C8 on C9 axial; C7 on C10 axial; N13 on C12 axial; Br16 on C15 equatorial | 0.023 |
| 4 | C1-P2-C3-C4 75°; P2-C3-C4-O5 -82°; C3-C4-O6-H22 -176°; C1-P2-C7-C8 -65°; C11-C12-N13-H31 -178° | 0.036 |
| 5 | C1-P2-C3-C4 -56°; P2-C3-C4-O5 79°; C3-C4-O6-H22 178°; C1-P2-C7-C8 -71°; C11-C12-N13-H31 -53° | 0.043 |